**Conformers (computed, isolated molecules, atoms numbered as in the SMILES, hydrogens last, ±0.4 kJ/mol)**

**C1CC[C@@H]2SC[C@@H]3CC[C@@H]3[C@@H]2C1**

| conformer | shape | relative energy (kJ/mol) |
| --- | --- | --- |
| 1 | differs in other angles | 0.00 |
| 2 | differs in other angles | 6.44 |
| 3 | differs in other angles | 17.27 |
| 4 | differs in other angles | 27.39 |

**C1CC[C@@H]2SC[C@@H]3CCSC[C@@H]3[C@@H]2C1**

| conformer | shape | relative energy (kJ/mol) |
| --- | --- | --- |
| 1 | differs in other angles | 0.00 |
| 2 | differs in other angles | 5.50 |
| 3 | differs in other angles | 7.38 |
| 4 | differs in other angles | 18.45 |
| 5 | differs in other angles | 21.77 |

**C1CC[C@@H]2SC[C@@H]3CCSC[C@H]3[C@H]2C1**

| conformer | shape | relative energy (kJ/mol) |
| --- | --- | --- |
| 1 | differs in other angles | 0.00 |
| 2 | differs in other angles | 7.44 |
| 3 | differs in other angles | 10.54 |
| 4 | differs in other angles | 25.18 |
| 5 | differs in other angles | 29.66 |

**C1CC[C@@H]2[C@@H](CC1)[C@@H]1CCC[C@@H]21**

| conformer | shape | relative energy (kJ/mol) |
| --- | --- | --- |
| 1 | differs in other angles | 0.00 |
| 2 | differs in other angles | 20.04 |

**C1CC[C@@H]2[C@@H](CC1)[C@@H]1CCC[C@H]21**

| conformer | shape | relative energy (kJ/mol) |
| --- | --- | --- |
| 1 | differs in other angles | 0.00 |
| 2 | differs in other angles | 4.98 |
| 3 | differs in other angles | 27.47 |

**C1CC[C@@H]2[C@H](CC1)[C@@H]2/N=N/C1COC1**

| conformer | shape | relative energy (kJ/mol) |
| --- | --- | --- |
| 1 | C5-C8-N9-N10 144°; N9-N10-C11-C12 128° | 0.00 |
| 2 | C5-C8-N9-N10 147°; N9-N10-C11-C12 -125° | 2.38 |
| 3 | C5-C8-N9-N10 147°; N9-N10-C11-C12 -131° | 13.15 |